# Bonds broken and formed (calculated, isolated molecules, 298.15 K, bond dissociation enthalpies in kJ/mol, machine-learned potential, ±2 kJ/mol)

CC(C)C(C)CCF + F (hydrogen fluoride) → FCF + CC(C)C(C)C; broken C-C in CC(C)C(C)CCF 380.6, F-H in F (hydrogen fluoride) 570.3; formed C-F in FCF 500.5, C-H in CC(C)C(C)C 423.5; ΔH 950.9 - 924.0 = 26.9 kJ/mol

CC(O)(C#N)c1ccc(C#N)cc1 + Cl (hydrogen chloride) → N#Cc1ccc(C(O)(C#N)CCl)cc1 + [H][H] (hydrogen); broken C-H in CC(O)(C#N)c1ccc(C#N)cc1 436.1, Cl-H in Cl (hydrogen chloride) 431.1; formed C-Cl in N#Cc1ccc(C(O)(C#N)CCl)cc1 357.6, H-H in [H][H] (hydrogen) 435.4; ΔH 867.2 - 793.0 = 74.2 kJ/mol

CCCC(=O)OC(C)CCc1ccccc1 + O (water) → CC(CCc1ccccc1)OC(=O)CO + CC (ethane); broken C-C in CCCC(=O)OC(C)CCc1ccccc1 362.9, O-H in O (water) 496.4; formed C-O in CC(CCc1ccccc1)OC(=O)CO 387.4, C-H in CC (ethane) 422.8; ΔH 859.3 - 810.2 = 49.1 kJ/mol

COC1C(=O)OCC1CCO + [H][H] (hydrogen) → CO (methanol) + O=C1CC(CCO)CO1; broken O-C in COC1C(=O)OCC1CCO 344.2, H-H in [H][H] (hydrogen) 435.4; formed O-H in CO (methanol) 438.1, C-H in O=C1CC(CCO)CO1 400.9; ΔH 779.6 - 839.0 = -59.4 kJ/mol